Distorted molecules, calculated forces (kcal/mol/Å, ±0.2) and positions (Å). Atoms in the order of the SMILES, hydrogens last

# COCC(=O)CO[N+](=O)[O-]

Energy above the relaxed shape: 14.1 kcal/mol

17
forces, positions
C 14.5 27.0 -5.6 1.443 2.137 -1.307
O -0.8 31.5 -33.7 0.754 0.956 -0.995
C 25.5 -84.3 89.5 1.037 0.603 0.257
C 20.6 -16.5 30.2 0.249 -0.694 0.635
O 0.2 38.3 -31.9 0.486 -1.418 1.603
C -40.4 -6.4 -11.3 -0.838 -1.045 -0.303
O 11.5 10.8 -9.4 -1.580 -2.215 0.125
N 45.1 130.6 -41.1 -2.369 -1.995 1.279
O -43.6 -84.5 45.7 -2.802 -2.948 1.718
O -1.8 -40.6 -1.8 -2.486 -0.799 1.604
H 1.7 -16.7 6.1 2.534 2.069 -1.303
H -10.7 -13.0 -2.2 1.240 2.997 -0.642
H -11.2 5.6 -15.0 1.204 2.400 -2.311
H -1.3 14.3 -11.1 0.789 1.271 1.092
H -19.8 16.5 -10.6 2.109 0.263 0.447
H 7.9 -13.0 3.0 -1.508 -0.178 -0.475
H 2.7 0.3 -0.9 -0.444 -1.353 -1.267

# C[C@@H](O)[C@@H](O)P(C)C

Energy above the relaxed shape: 6.2 kcal/mol

21
forces, positions
C 22.5 2.7 22.2 -0.519 2.092 -0.397
C 13.2 5.0 -1.1 -0.948 0.856 -1.133
O 6.0 -7.9 -15.8 -0.635 0.980 -2.508
C -17.8 -2.2 3.3 -0.229 -0.420 -0.704
O 5.0 -8.2 16.7 1.140 -0.357 -0.992
P 10.1 17.2 15.1 -0.572 -0.871 1.050
C -9.4 -58.9 -13.3 0.851 -0.019 1.924
C 42.4 7.9 -25.8 0.090 -2.561 1.037
H -14.7 -5.9 1.2 0.584 2.224 -0.429
H 2.4 3.5 -14.2 -0.833 2.044 0.666
H -8.2 6.7 -0.9 -0.939 2.973 -0.859
H -14.8 -6.9 4.2 -2.009 0.735 -1.023
H -2.1 3.5 2.9 -0.883 1.839 -2.845
H 5.2 1.0 -5.4 -0.732 -1.242 -1.238
H 1.6 6.8 -20.2 1.210 -0.053 -1.885
H 12.1 -9.4 -7.1 1.773 -0.159 1.397
H -16.2 65.2 5.6 0.728 0.987 2.010
H 1.8 -6.1 9.2 0.915 -0.431 2.916
H -22.4 5.0 8.3 1.123 -2.620 0.588
H -2.0 -6.8 26.2 0.166 -2.961 2.013
H -14.7 -12.2 -11.1 -0.539 -3.199 0.465